# Computed tautomers (gas phase, 298.15 K, ±0.4 kcal/mol)

tautomer A	tautomer B	ΔH (A to B) (kcal/mol)	ΔG (A to B) (kcal/mol)
N=C(CC(=O)O)OC[SiH3]	NC(=CC(=O)O)OC[SiH3]	-2.3	-1.9
N=C(CC(=O)O)OC[SiH3]	N=C(C=C(O)O)OC[SiH3]	9.6	10.7
O=C(C=CCBr)Cc1ccccc1	OC(C=CCBr)=Cc1ccccc1	4.6	4.8
CN(CC(C)(C)C)C(=O)CC(F)(F)F	CN(CC(C)(C)C)C(O)=CC(F)(F)F	18.9	19.1
ON=CCOC(F)(F)F	O=NCCOC(F)(F)F	14.7	14.6